Computed enthalpies of homolysis of O=CN1CCCCC1=O (gas phase, 298.15 K, ±0.5 kcal/mol):

bond: radicals formed, enthalpy of homolysis (kcal/mol)
- C-N: [CH]=O + O=C1CCCC[N]1, 99.3
- C-H: O=[C]N1CCCCC1=O + [H], 97.1
- C-H: O=CN1[CH]CCCC1=O + [H], 93.5
- C-H: O=CN1C[CH]CCC1=O + [H], 99.1
- C-H: O=CN1CC[CH]CC1=O + [H], 98.1
- C-H: O=CN1CCC[CH]C1=O + [H], 92.1